A relaxed molecule, calculated positions (Å). Atoms in the order of the SMILES, hydrogens last

COP(=O)(OC)O[C@@H]1CCC[C@@H]1CO

31
COP(=O)(OC)O[C@@H]1CCC[C@@H]1CO
C 2.216 3.001 -1.374
O 1.802 1.982 -0.452
P 1.079 0.709 -1.012
O 0.082 0.976 -2.054
O 2.269 -0.210 -1.458
C 1.960 -1.411 -2.183
O 0.538 0.000 0.271
C -0.689 0.490 0.892
C -0.438 0.549 2.385
C -0.495 -0.923 2.831
C -1.349 -1.648 1.762
C -1.777 -0.566 0.757
C -2.022 -1.085 -0.648
O -2.472 -0.086 -1.533
H 3.097 2.667 -1.918
H 1.410 3.227 -2.067
H 2.460 3.872 -0.776
H 1.345 -1.177 -3.048
H 2.909 -1.833 -2.494
H 1.441 -2.112 -1.532
H -0.957 1.445 0.443
H 0.504 1.041 2.619
H -1.246 1.124 2.840
H -0.918 -1.019 3.829
H 0.508 -1.343 2.861
H -0.752 -2.405 1.251
H -2.213 -2.153 2.189
H -2.698 -0.086 1.099
H -1.109 -1.562 -1.023
H -2.794 -1.855 -0.609
H -1.689 0.391 -1.848